Calculated conformers of O=C(/C=C(\O)c1ccco1)CO (isolated molecules, atoms numbered as in the SMILES, hydrogens last, machine-learned potential, ±0.1 kcal/mol)

conformer	shape	energy above the lowest (kcal/mol)
1	O1-C2-C3-C4 0°; C3-C4-O5-H14 0°; C3-C4-C6-C7 -180°; O1-C2-C11-O12 0°; C2-C11-O12-H20 0°; hydrogen bond O5-H···O1 1.68 Å; hydrogen bond O12-H···O1 2.00 Å	0.00
2	O1-C2-C3-C4 0°; C3-C4-O5-H14 0°; C3-C4-C6-C7 -3°; O1-C2-C11-O12 0°; C2-C11-O12-H20 0°; hydrogen bond O5-H···O1 1.67 Å; hydrogen bond O12-H···O1 2.00 Å	2.52
3	O1-C2-C3-C4 0°; C3-C4-O5-H14 1°; C3-C4-C6-C7 -179°; O1-C2-C11-O12 169°; C2-C11-O12-H20 -73°; hydrogen bond O5-H···O1 1.63 Å	3.09
4	O1-C2-C3-C4 0°; C3-C4-O5-H14 1°; C3-C4-C6-C7 -4°; O1-C2-C11-O12 167°; C2-C11-O12-H20 -75°; hydrogen bond O5-H···O1 1.62 Å	5.28